## Reaction enthalpies from bond strengths (computed, isolated molecules, 298.15 K, bond dissociation enthalpies in kcal/mol, ±0.5 kcal/mol)

CC(CN)C(F)(F)F + hydrogen peroxide (OO) -> CC(O)C(F)(F)F + NCO
Broken: C-C in CC(CN)C(F)(F)F 82.7, O-O in hydrogen peroxide (OO) 50.1
Formed: C-O in CC(O)C(F)(F)F 95.5, C-O in NCO 92.4
ΔH = 132.8 - 187.9 = -55.1 kcal/mol